Computed geometry (isolated molecules, Å, at the energy minimum):

26
C9H13NO2S
H 4.43 0.55 -4.38
C 1.58 -0.95 -1.10
C -3.46 0.85 2.90
H -1.55 0.37 -1.58
H 0.37 -0.30 -2.77
O 3.73 -2.22 -3.95
H 3.60 1.18 -2.93
C 0.38 -0.40 -1.69
C -3.51 0.82 4.41
S 2.94 -1.05 -3.50
C -0.90 -0.05 0.43
N -2.28 0.38 2.36
H -4.53 0.65 4.72
H -2.86 0.06 4.84
H -1.57 0.04 2.97
H 4.95 0.01 -2.76
H -3.19 1.80 4.78
O -4.36 1.26 2.21
C -2.04 0.38 0.99
H 1.57 -1.15 -0.03
C -0.72 -0.01 -1.00
H 3.58 -1.68 -1.26
C 2.72 -1.24 -1.75
C 4.10 0.33 -3.37
H -2.87 0.77 0.41
H -0.10 -0.42 1.06
SMILES: CC(=O)N/C=C/C=C\C=C/[S@@](C)=O

26
C9H13NO2S
H -1.72 2.26 -2.00
C 0.88 1.71 -1.71
S 2.64 0.02 -0.40
H -0.78 -3.28 2.54
H -0.85 -1.62 3.13
H -0.81 -0.55 0.38
H -3.67 -1.09 -0.25
H 3.01 1.60 1.33
C -2.69 0.43 -1.35
H -3.62 0.67 -1.85
C -0.76 -2.24 2.24
N -1.73 -0.98 0.40
O 1.48 -0.52 0.36
C -2.74 -0.55 -0.43
H -0.04 -0.19 -1.30
H 4.46 1.40 0.29
O -3.00 -2.55 1.44
H 4.04 0.14 1.48
H 0.19 -2.00 1.75
H 2.94 2.17 -1.49
C 3.64 0.90 0.80
C -1.53 1.24 -1.67
H 0.70 2.67 -2.20
C -0.25 0.83 -1.55
C 2.13 1.48 -1.29
C -1.94 -1.97 1.34
SMILES: CC(=O)N\C=C/C=C/C=C\[S@@](C)=O

28
C12H14NP
H -2.04 -3.91 -0.10
H 0.05 0.77 2.34
C -1.64 -1.77 0.54
H -0.67 -2.53 -2.32
C 2.06 1.21 1.75
C 2.88 1.73 0.76
H 2.97 2.64 -1.19
C 0.95 2.22 -0.59
C -1.38 -2.28 -1.53
H 2.49 0.82 2.66
C 4.30 1.74 0.94
C -1.13 -1.00 -0.70
C -1.83 0.28 -1.10
H -2.90 0.11 -1.24
H -1.45 0.65 -2.06
H -2.39 -2.27 -1.96
H -0.06 -0.83 -0.60
N 5.45 1.75 1.08
H -2.05 0.98 1.26
C 0.68 1.19 1.57
H -1.15 -1.60 1.49
H -2.72 -1.63 0.67
H -0.34 -3.44 -0.00
C 0.11 1.68 0.39
C -1.34 -3.08 -0.22
H 0.52 2.63 -1.49
P -1.69 1.69 0.09
C 2.32 2.23 -0.42
SMILES: N#Cc1ccc([P@@H]CC2CCC2)cc1

25
C11H10O4
C 1.94 -2.36 0.92
H 0.76 -2.37 -1.70
O -1.06 -2.35 2.97
H 0.05 -3.34 0.87
H -1.51 4.24 -1.85
C -0.12 2.25 0.52
C 1.04 -1.56 -1.03
O 2.24 -1.92 -0.33
O 0.09 -0.07 0.65
H -1.04 -1.54 -0.29
C -1.18 3.34 -1.35
C -1.41 2.10 -1.94
H 0.38 2.29 1.47
C 0.44 -2.34 1.11
O 2.77 -2.70 1.71
C -0.35 1.01 -0.07
H 0.71 -1.40 3.11
H -1.91 2.03 -2.89
C -0.54 3.41 -0.12
C -0.99 0.93 -1.30
C 0.01 -1.99 2.52
H 1.24 -0.65 -1.59
C -0.02 -1.35 0.05
H -0.36 4.37 0.35
H -1.18 -0.02 -1.78
SMILES: O=C[C@@H]1C(=O)OC[C@@H]1Oc1ccccc1

25
C11H10O4
C -1.85 -2.41 0.29
O -2.82 -2.69 0.93
H -1.16 -0.54 1.03
O -0.19 -0.14 -1.24
H 1.97 2.50 1.80
C 0.11 3.44 -0.87
H -0.38 -2.22 -2.44
H 1.21 -1.36 -0.32
C -0.30 -2.50 -1.40
C -0.72 -1.49 0.71
C 0.20 1.05 -0.69
H -0.66 -2.38 2.74
C -0.00 -2.07 1.91
H -0.86 2.08 -2.22
C 1.00 1.15 0.45
H -0.24 4.33 -1.38
C 0.14 -1.32 -0.53
C -0.24 2.19 -1.34
H 1.36 0.28 0.97
C 0.91 3.57 0.27
O 1.19 -2.19 1.98
H 1.19 4.54 0.64
O -1.59 -2.91 -0.93
C 1.35 2.42 0.92
H 0.38 -3.34 -1.29
SMILES: O=C[C@@H]1C(=O)OC[C@H]1Oc1ccccc1